Computed conformers of C[C@@H]([C@@H]1CCCCC[C@@H]2CCN[C@@H]21)n1cccn1 (gas phase, atoms numbered as in the SMILES, hydrogens last, ±0.4 kJ/mol)

| conformer | shape | ΔE (kJ/mol) |
| --- | --- | --- |
| 1 | C1-C2-C3-C4 -155°; C1-C2-N14-C15 -29° | 0.0 |
| 2 | C1-C2-C3-C4 -161°; C1-C2-N14-C15 139° | 0.2 |
| 3 | C1-C2-C3-C4 -65°; C1-C2-N14-C15 124° | 0.2 |
| 4 | C1-C2-C3-C4 -81°; C1-C2-N14-C15 -46° | 1.2 |
| 5 | C1-C2-C3-C4 65°; C1-C2-N14-C15 -20° | 3.5 |